## Calculated electron affinities of radicals (isolated molecules, 298.15 K, from a machine-learned potential, ±2 kJ/mol)

radical: anion; electron affinity (kJ/mol)
- C=CC1C[C](F)C(=O)O1: C=CC1C[C-](F)C(=O)O1; 173.9